# Heats of reaction, computed (isolated molecules, 298.15 K, ±0.7 kcal/mol)

reaction	reaction enthalpy (kcal/mol)	ΔG (kcal/mol)
CN(C)CN(C)C=CC1CO1 + Br (hydrogen bromide) → CN(C)CN(C)CC(Br)C1CO1	-10.9	0.4
CN(C)CN(C)C=CC1CO1 + O (water) → CN(C)CN(C)C=CC(O)CO	-23.2	-12.6
CN(C)CN(C)C=CC1CO1 + O (water) → CN(C)CN(C)CC(O)C1CO1	-5.8	6.5
CN(C)CN(C)C=CC1CO1 + ClCl (chlorine) → CN(C)CN(C)C=CC1(Cl)CO1 + Cl (hydrogen chloride)	-32.4	-31.4
CN(C)CN(C)C=CCO + C (methane) → CC=CN(C)CN(C)C + CO (methanol)	6.9	5.0
CN(C)CN(C)C=CCO → CN(C)CN(C)C=CC=O + [H][H] (hydrogen)	8.8	0.4
CN(C)CN(C)C=CCO + C (methane) → C=CN(C)CN(C)C + CCO (ethanol)	4.4	2.6
CN(C)CN(C)C=CCO + Cl (hydrogen chloride) → CN(C)CN(C)CC(Cl)CO	-10.3	1.1
CN(C=CC(=O)O)CC(C)(C)C + C (methane) → CC (ethane) + CC(C)CN(C)C=CC(=O)O	4.6	2.9
CN(C=CC(=O)O)CC(C)(C)C + CN (methylamine) → CNC(=O)C=CN(C)CC(C)(C)C + O (water)	-4.5	-4.2
CN(C=CC(=O)O)CC(C)(C)C + CO (methanol) → COC(=O)C=CN(C)CC(C)(C)C + O (water)	-4.3	-3.0
CN(C=CC(=O)O)CC(C)(C)C + O (water) → CN(CC(C)(C)C)C(O)CC(=O)O	-1.4	10.6
CN(C=CC(=O)O)CCO → CN(C=CC(=O)O)CC=O + [H][H] (hydrogen)	19.8	11.4
CN(C=CC(=O)O)CCO + Br (hydrogen bromide) → CN(CCO)C(Br)CC(=O)O	-11.6	-0.2
CN(C=CC(=O)O)CCO + O (water) → CN(CCO)C(O)CC(=O)O	-5.9	6.3
CN(C=CC(=O)O)CCO + ClCl (chlorine) → CN(C=CC(=O)O)C(Cl)CO + Cl (hydrogen chloride)	-32.1	-31.0
CN(C=CC(F)(F)F)CCC(=O)O + Cl (hydrogen chloride) → CN(CCC(=O)O)CC(Cl)C(F)(F)F	-3.7	8.3
CN(C=CC(F)(F)F)CCC(=O)O + CN (methylamine) → CNC(=O)CCN(C)C=CC(F)(F)F + O (water)	-7.6	-6.7
CN(C=CC(F)(F)F)CCC(=O)O + C=CC=C (1,3-butadiene) → CN(CCC(=O)O)C1CC=CCC1C(F)(F)F	-30.4	-14.3
CN(C=CC(F)(F)F)CCC(=O)O + [H][H] (hydrogen) → CN(CCC(=O)O)CCC(F)(F)F	-22.7	-13.8
CN(C=CC(F)F)CC(F)F + [H][H] (hydrogen) → CN(CCC(F)F)CC(F)F	-23.7	-14.5
CN(C=CC(F)F)CC(F)F + Cl (hydrogen chloride) → CN(CC(F)F)CC(Cl)C(F)F	-6.1	5.3
CN(C=CC(F)F)CC(F)F + Br (hydrogen bromide) → CN(CC(F)F)CC(Br)C(F)F	-7.9	3.5
CN(C=CC(F)F)CC(F)F + C (methane) → CCN(C)C=CC(F)F + FCF	6.9	5.0
CN(C=CC(F)F)COc1ccccc1 + Br (hydrogen bromide) → CN(COc1ccccc1)CC(Br)C(F)F	-8.5	3.1
CN(C=CC(F)F)COc1ccccc1 + O[N+](=O)[O-] (nitric acid) → CN(C=CC(F)F)COc1cccc([N+](=O)[O-])c1 + O (water)	-28.9	-27.3
CN(C=CC(F)F)COc1ccccc1 + Cl (hydrogen chloride) → CN(COc1ccccc1)CC(Cl)C(F)F	-6.1	5.0
CN(C=CC(F)F)COc1ccccc1 + BrBr (bromine) → CN(COc1ccccc1)C(Br)C(Br)C(F)F	-23.6	-11.2
CN(C=CC1CCC1)CCC(=O)O + O (water) → CN(CCC(=O)O)CC(O)C1CCC1	-7.5	4.0
CN(C=CC1CCC1)CCC(=O)O + ClCl (chlorine) → CN(C=CC1(Cl)CCC1)CCC(=O)O + Cl (hydrogen chloride)	-33.9	-32.4
CN(C=CC1CCC1)CCC(=O)O + Br (hydrogen bromide) → CN(CCC(=O)O)CC(Br)C1CCC1	-13.5	-1.5
CN(C=CC1CCC1)CCC(=O)O + O (water) → CN(CCC(=O)O)C(O)CC1CCC1	-10.5	1.9
CN(C=CC1CCC1)CS(C)(=O)=O + C=CC=C (1,3-butadiene) → CN(CS(C)(=O)=O)C1CC=CCC1C1CCC1	-32.1	-16.7
CN(C=CC1CCC1)CS(C)(=O)=O + Cl (hydrogen chloride) → CN(CC(Cl)C1CCC1)CS(C)(=O)=O	-11.3	-0.2
CN(C=CC1CCC1)CS(C)(=O)=O + O (water) → CN(CC(O)C1CCC1)CS(C)(=O)=O	-6.7	4.9
CN(C=CC1CCC1)CS(C)(=O)=O + Br (hydrogen bromide) → CN(CS(C)(=O)=O)C(Br)CC1CCC1	-19.0	-8.1
CN(C=CC1CCC1)Cc1ccco1 + O[N+](=O)[O-] (nitric acid) → CN(C=CC1CCC1)Cc1occc1[N+](=O)[O-] + O (water)	-28.7	-26.6
CN(C=CC1CCC1)Cc1ccco1 + [H][H] (hydrogen) → CN(CCC1CCC1)Cc1ccco1	-23.5	-14.4
CN(C=CC1CCC1)Cc1ccco1 + C (methane) → CN(C)C=CC1CCC1 + Cc1ccco1 (2-methylfuran)	2.9	0.0
CN(C=CC1CCC1)Cc1ccco1 + [H][H] (hydrogen) → CCCCC=CN(C)Cc1ccco1	-33.2	-26.0
CN(C=CC1CO1)CCN + C=CC=C (1,3-butadiene) → CN(CCN)C1CC=CCC1C1CO1	-34.4	-19.0
CN(C=CC1CO1)CCN + O (water) → CN(CCN)CC(O)C1CO1	-6.1	5.3
CN(C=CC1CO1)CCN + O (water) → CN(CCN)C(O)CC1CO1	-8.2	3.4
CN(C=CC1CO1)CCN + Cl (hydrogen chloride) → CN(CCN)CC(Cl)C1CO1	-7.6	3.5